**Isomers of C10H14F3N5O3S, calculated (isolated molecules, 298.15 K, ±1.3 kJ/mol)**

isomer                                                   relative enthalpy (kJ/mol)
CN([C@@H]1C[C@H](S(N)(=O)=O)[C@H]1COc1ccnnn1)C(F)(F)F    0.0
CN([C@@H]1C[C@@H](S(N)(=O)=O)[C@@H]1COc1ccnnn1)C(F)(F)F  14.7
CN([C@@H]1C[C@@H](S(N)(=O)=O)[C@H]1COc1ccnnn1)C(F)(F)F   15.4
CN([C@@H]1C[C@H](S(N)(=O)=O)[C@@H]1COc1ccnnn1)C(F)(F)F   18.7